## Conformers of C#CC(=O)/C=C\[C@H](O)c1ccc([N+](=O)[O-])cc1 (calculated, isolated molecules, atoms numbered as in the SMILES, hydrogens last, ±0.4 kJ/mol)

conformer	shape	relative energy (kJ/mol)
1	C2-C3-C5-C6 -160°; C5-C6-C7-O8 -74°; C6-C7-O8-H22 72°; C6-C7-C9-C10 -58°; C11-C12-N13-O14 -2°; hydrogen bond O8-H···O4 2.00 Å	0.00
2	C2-C3-C5-C6 168°; C5-C6-C7-O8 -145°; C6-C7-O8-H22 179°; C6-C7-C9-C10 79°; C11-C12-N13-O14 -179°	2.65
3	C2-C3-C5-C6 170°; C5-C6-C7-O8 -146°; C6-C7-O8-H22 178°; C6-C7-C9-C10 -101°; C11-C12-N13-O14 0°	2.74